**Conformers (computed, isolated molecules, atoms numbered as in the SMILES, hydrogens last, ±0.4 kJ/mol)**

**CC(C)(C=O)[C@@H]1C[C@@H](CN)C1**

| conformer | shape | energy above the lowest (kJ/mol) |
| --- | --- | --- |
| 1 | C1-C2-C4-O5 6°; C1-C2-C6-C7 56°; C7-C8-C9-N10 170°; C8-C9-N10-H25 59° | 0.0 |
| 2 | C1-C2-C4-O5 -6°; C1-C2-C6-C7 51°; C7-C8-C9-N10 -67°; C8-C9-N10-H25 -60° | 0.0 |
| 3 | C1-C2-C4-O5 -5°; C1-C2-C6-C7 50°; C7-C8-C9-N10 -71°; C8-C9-N10-H25 179° | 0.6 |
| 4 | C1-C2-C4-O5 -127°; C1-C2-C6-C7 51°; C7-C8-C9-N10 169°; C8-C9-N10-H25 67° | 1.7 |
| 5 | C1-C2-C4-O5 -5°; C1-C2-C6-C7 -67°; C7-C8-C9-N10 173°; C8-C9-N10-H25 -65° | 3.7 |

**C[C@H](O)[C@]1(OC(F)(F)F)CCC[C@H]1/N=C/c1ccnnc1**

| conformer | shape | energy above the lowest (kJ/mol) |
| --- | --- | --- |
| 1 | C1-C2-O3-H26 -63°; C1-C2-C4-O5 68°; C2-C4-O5-C6 -124°; C4-O5-C6-F7 53°; C12-C13-N14-C15 -134° | 0.0 |
| 2 | C1-C2-O3-H26 -44°; C1-C2-C4-O5 49°; C2-C4-O5-C6 65°; C4-O5-C6-F7 164°; C12-C13-N14-C15 -118° | 6.1 |
| 3 | C1-C2-O3-H26 -44°; C1-C2-C4-O5 50°; C2-C4-O5-C6 65°; C4-O5-C6-F7 -79°; C12-C13-N14-C15 -116° | 6.9 |
| 4 | C1-C2-O3-H26 -63°; C1-C2-C4-O5 84°; C2-C4-O5-C6 -68°; C4-O5-C6-F7 86°; C12-C13-N14-C15 -129° | 12.1 |

**C[C@H](O)[C@]1(OC(F)(F)F)CCC[C@@H]1/N=C\c1ccnnc1**

| conformer | shape | energy above the lowest (kJ/mol) |
| --- | --- | --- |
| 1 | C1-C2-O3-H26 -75°; C1-C2-C4-O5 -64°; C2-C4-O5-C6 -54°; C4-O5-C6-F7 -162°; C12-C13-N14-C15 96°; hydrogen bond O3-H···N14 2.03 Å | 0.0 |
| 2 | C1-C2-O3-H26 -76°; C1-C2-C4-O5 -63°; C2-C4-O5-C6 -55°; C4-O5-C6-F7 79°; C12-C13-N14-C15 98°; hydrogen bond O3-H···N14 2.02 Å | 0.9 |
| 3 | C1-C2-O3-H26 -54°; C1-C2-C4-O5 41°; C2-C4-O5-C6 81°; C4-O5-C6-F7 -170°; C12-C13-N14-C15 122° | 1.7 |
| 4 | C1-C2-O3-H26 175°; C1-C2-C4-O5 -175°; C2-C4-O5-C6 -148°; C4-O5-C6-F7 81°; C12-C13-N14-C15 119° | 2.0 |

**COC(=O)[C@H]1C[C@H](Br)C(=O)O1**

| conformer | shape | energy above the lowest (kJ/mol) |
| --- | --- | --- |
| 1 | C1-O2-C3-O4 1°; O2-C3-C5-C6 100° | 0.0 |
| 2 | C1-O2-C3-O4 1°; O2-C3-C5-C6 96° | 1.0 |
| 3 | C1-O2-C3-O4 2°; O2-C3-C5-C6 -82° | 1.8 |
| 4 | C1-O2-C3-O4 -1°; O2-C3-C5-C6 -155° | 2.3 |